Calculated positions (Å), relaxed molecules. Atoms in the order of the SMILES, hydrogens last

19
C7H10O2
C 1.231 -1.749 -3.173
O 0.064 -1.207 -2.553
C 0.282 -0.666 -1.337
O 1.374 -0.644 -0.820
C -0.979 -0.137 -0.789
C -1.103 0.451 0.411
C -0.068 0.693 1.416
C -0.481 0.582 2.870
C -0.214 1.926 2.282
H 0.897 -2.150 -4.123
H 1.660 -2.534 -2.555
H 1.975 -0.972 -3.324
H -1.844 -0.249 -1.423
H -2.097 0.793 0.686
H 0.931 0.384 1.165
H 0.245 0.164 3.550
H -1.506 0.312 3.071
H -1.058 2.570 2.087
H 0.696 2.435 2.558

Bonds of each atom but hydrogen, with their lengths:
C1: O2 1.428, H10 1.084, H11 1.087, H12 1.086
O2: C1 1.428, C3 1.349
C3: O2 1.349, O4 1.208, C5 1.473
O4: C3 1.208
C5: C3 1.473, C6 1.342, H13 1.078
C6: C5 1.342, C7 1.463, H14 1.087
C7: C6 1.463, C8 1.516, C9 1.514, H15 1.075
C8: C7 1.516, C9 1.491, H16 1.079, H17 1.079
C9: C7 1.514, C8 1.491, H18 1.079, H19 1.079

Double bonds: C3=O4, C5=C6

C5=C6 Z: C3 and C7 on the same side

SMILES: COC(=O)/C=C\C1CC1

23
C7H10F3NO2
C 2.072 0.671 -3.344
C 2.553 -0.232 -2.493
C 1.942 -0.588 -1.173
N 0.725 0.161 -0.914
C 0.173 -0.008 0.212
C -1.065 0.778 0.525
O -2.154 -0.155 0.671
C -3.281 0.380 1.157
F -4.210 -0.556 1.176
F -3.720 1.407 0.426
F -3.126 0.841 2.408
O 0.683 -0.859 1.133
C 0.098 -0.943 2.432
H 2.575 0.874 -4.278
H 1.168 1.216 -3.117
H 3.461 -0.772 -2.740
H 2.670 -0.419 -0.374
H 1.725 -1.661 -1.147
H -1.254 1.443 -0.310
H -0.957 1.351 1.447
H -0.890 -1.392 2.388
H 0.766 -1.574 3.008
H 0.041 0.035 2.905

Bonds of each atom but hydrogen, with their lengths:
C1: C2 1.331, H14 1.080, H15 1.080
C2: C1 1.331, C3 1.497, H16 1.085
C3: C2 1.497, N4 1.452, H17 1.094, H18 1.095
N4: C3 1.452, C5 1.265
C5: N4 1.265, C6 1.499, O12 1.354
C6: C5 1.499, O7 1.441, H19 1.084, H20 1.091
O7: C6 1.441, C8 1.339
C8: O7 1.339, F9 1.319, F10 1.335, F11 1.342
F9: C8 1.319
F10: C8 1.335
F11: C8 1.342
O12: C5 1.354, C13 1.427
C13: O12 1.427, H21 1.086, H22 1.085, H23 1.088

Double bonds: C1=C2, N4=C5

N4=C5 Z: C3 and O12 on the same side

SMILES: C=CC/N=C(/COC(F)(F)F)OC